Conformers of O=C[C@@H](O)[C@@H](O)[C@@H]1CO1 (computed, gas phase, atoms numbered as in the SMILES, hydrogens last, ±0.1 kcal/mol):

{"conformer": "1", "shape": "O1-C2-C3-O4 1°; C2-C3-O4-H12 -2°; C2-C3-C5-O6 60°; C3-C5-O6-H14 160°; C3-C5-C7-C8 -85°; hydrogen bond O4-H···O1 2.02 Å; hydrogen bond O6-H···O9 2.15 Å", "relative_energy_kcal_per_mol": 0.00}
{"conformer": "2", "shape": "O1-C2-C3-O4 2°; C2-C3-O4-H12 -1°; C2-C3-C5-O6 -176°; C3-C5-O6-H14 45°; C3-C5-C7-C8 142°; hydrogen bond O4-H···O1 2.01 Å; hydrogen bond O6-H···O4 2.21 Å", "relative_energy_kcal_per_mol": 1.13}
{"conformer": "3", "shape": "O1-C2-C3-O4 3°; C2-C3-O4-H12 -7°; C2-C3-C5-O6 -65°; C3-C5-O6-H14 -48°; C3-C5-C7-C8 127°; hydrogen bond O4-H···O1 2.02 Å; hydrogen bond O6-H···O4 2.27 Å", "relative_energy_kcal_per_mol": 1.71}
{"conformer": "4", "shape": "O1-C2-C3-O4 -159°; C2-C3-O4-H12 174°; C2-C3-C5-O6 -176°; C3-C5-O6-H14 161°; C3-C5-C7-C8 -84°; hydrogen bond O6-H···O9 2.13 Å", "relative_energy_kcal_per_mol": 2.48}
{"conformer": "5", "shape": "O1-C2-C3-O4 161°; C2-C3-O4-H12 82°; C2-C3-C5-O6 -64°; C3-C5-O6-H14 171°; C3-C5-C7-C8 -92°; hydrogen bond O4-H···O6 2.23 Å; hydrogen bond O6-H···O9 2.23 Å", "relative_energy_kcal_per_mol": 2.55}